# Geometry (calculated, gas phase, Å, at the energy minimum)

17
C5H7BrO3S
C 0.618 0.287 0.337
C 2.772 1.658 0.350
H -2.566 -0.058 -1.391
H -2.315 -1.834 -1.513
H 2.680 1.834 1.418
H 0.158 1.087 0.903
H 0.341 -1.631 -0.527
C 2.047 0.406 -0.076
H -3.698 -1.188 -0.592
O -1.826 -2.281 1.214
C -0.080 -0.804 0.030
C -2.666 -1.016 -0.890
O 2.611 -0.455 -0.714
Br 1.937 3.175 -0.529
H 3.807 1.620 0.036
O -2.088 0.190 1.337
S -1.733 -0.988 0.606
SMILES: CS(=O)(=O)/C=C/C(=O)CBr

17
C5H7BrO3S
H 0.316 2.505 1.809
C 1.238 -0.631 -0.203
C -0.637 -2.236 -0.954
C -0.520 1.909 1.456
O -0.312 -1.566 1.303
H -1.450 2.468 1.544
H -1.472 -2.800 -0.558
C 0.043 -1.476 0.152
C 1.205 0.692 -0.341
H -0.585 0.956 1.976
H 2.179 -1.158 -0.300
O -1.361 0.698 -0.674
Br 0.632 -3.504 -1.706
H -0.938 -1.571 -1.756
H 2.081 1.293 -0.539
S -0.311 1.590 -0.264
O -0.107 2.831 -0.947
SMILES: CS(=O)(=O)/C=C\C(=O)CBr

27
C9H14O3S
H 0.216 -1.158 4.553
H -1.935 -0.184 -2.523
C 0.567 0.423 -3.152
H -0.900 1.569 -0.975
C 0.772 -1.237 3.623
C -1.057 -0.833 -2.519
H -1.349 -1.826 -2.190
C -0.688 0.144 0.574
H 0.350 -1.572 -4.021
C -0.167 0.815 -0.666
H 0.732 1.363 -0.368
H 1.634 0.477 -3.357
C -0.365 1.174 2.848
H 0.827 -0.907 -1.449
C -1.063 1.044 1.722
O 1.818 0.262 1.785
O 1.862 1.073 4.137
C -0.259 -0.690 -3.834
H 0.120 1.403 -3.324
H -1.991 1.594 1.609
H -0.678 1.795 3.676
O -0.863 -1.051 0.675
H 1.716 -1.752 3.787
C 0.120 -0.151 -1.789
H -0.806 -0.436 -4.739
H 0.189 -1.721 2.843
S 1.197 0.383 3.073
SMILES: CS(=O)(=O)/C=C\C(=O)CC1CCC1

30
C12H14O3S
H 1.554 -1.903 -1.507
H 2.446 1.779 1.505
C -1.377 -2.865 -0.988
H -3.028 1.399 1.082
C 1.987 0.721 -0.993
C -0.618 -0.673 2.250
H -0.637 -3.578 -0.634
H -0.492 -1.635 2.728
H -0.102 0.672 -1.791
H 1.436 3.206 1.303
C 1.848 2.151 -0.526
C 0.719 -1.251 -1.732
S -0.728 -2.006 -2.386
C 0.765 0.067 -1.557
C -1.890 -0.212 1.934
O -1.656 -0.975 -2.743
H 1.489 -0.259 2.201
H -1.635 -2.140 -0.220
O -0.308 -2.974 -3.354
C -0.924 1.809 1.047
C 0.499 0.105 1.959
C 1.570 2.171 0.988
H -2.760 -0.811 2.165
O 3.024 0.106 -0.859
H -1.049 2.778 0.580
H -2.262 -3.387 -1.346
H 1.034 2.644 -1.059
H 2.780 2.672 -0.735
C -2.042 1.033 1.329
C 0.359 1.354 1.356
SMILES: CS(=O)(=O)/C=C/C(=O)CCc1ccccc1

30
C12H14O3S
C -0.238 1.057 0.336
H -1.338 2.561 1.368
C 0.325 4.228 -1.015
H 1.458 -1.825 -1.775
C -0.830 -2.655 0.596
O -1.155 2.411 -2.117
H -0.133 -0.235 -2.772
H 1.173 3.562 -1.151
S -1.141 3.251 -0.952
C 0.421 -1.865 -1.444
O -2.253 4.104 -0.658
H 0.406 4.804 -0.098
H 2.262 -2.104 2.834
C 0.198 -2.691 2.775
C 0.363 -2.215 0.019
H 0.135 -2.877 3.838
C 1.392 -2.258 2.211
H 0.206 4.890 -1.871
H -0.089 -2.625 -2.036
C -0.914 -2.893 1.962
H -0.142 0.400 1.195
O 1.552 0.982 -1.185
C -0.893 2.210 0.447
H -1.698 -2.812 -0.032
C 0.444 0.573 -0.915
C 1.472 -2.022 0.841
C -0.239 -0.504 -1.723
H -1.299 -0.536 -1.477
H -1.844 -3.238 2.392
H 2.401 -1.677 0.406
SMILES: CS(=O)(=O)/C=C\C(=O)CCc1ccccc1

18
C5H8O4S
O 0.255 -1.892 -0.964
C 0.511 -1.895 1.415
S -0.799 1.405 -0.149
O -1.012 2.796 0.110
C -1.451 1.006 -1.735
O 0.636 -0.930 2.425
C 0.677 -1.329 0.020
H -1.211 -0.032 -1.955
H 1.512 2.046 -0.494
H -2.526 1.156 -1.664
H -1.019 1.682 -2.468
C 0.935 1.152 -0.308
O -1.291 0.416 0.779
H -0.446 -2.421 1.434
C 1.468 -0.055 -0.138
H 2.545 -0.173 -0.172
H 1.304 -2.629 1.568
H -0.087 -0.304 2.296
SMILES: CS(=O)(=O)/C=C\C(=O)CO